Calculated proton affinities of C#Cc1ccc(C(C)C)cn1 (gas phase, 298.15 K, ±0.5 kcal/mol):

| ion formed | atom | proton affinity (kcal/mol) |
| --- | --- | --- |
| C#Cc1ccc(C(C)C)c[nH+]1 | N | 227.1 |